Vibrations, calculated (isolated molecules, harmonic)

C[Si](C)(C)[C@@H]1C(=O)NC(=O)[C@@H]1C=O, C8H13NO3Si:

Frequencies (harmonic, cm-1): 35, 64, 96, 109, 129, 137, 142, 154, 160, 176, 201, 211, 228, 251, 261, 323, 397, 486, 540, 612, 630, 643, 669, 693, 696, 702, 705, 721, 758, 783, 812, 859, 872, 876, 878, 912, 967, 1018, 1117, 1148, 1188, 1216, 1253, 1287, 1288, 1295, 1331, 1352, 1374, 1412, 1457, 1464, 1467, 1470, 1475, 1485, 1782, 1792, 1832, 2980, 3025, 3028, 3028, 3034, 3079, 3099, 3103, 3109, 3124, 3141, 3148, 3623
Zero-point energy: 532 kJ/mol
Entropy at 298.15 K (vibrations below 60 cm^-1 counted as 60): 514.8 J/(mol K)
Rotational constants (GHz): 1.054, 0.599, 0.463

C[Si](C)(C)[C@@H]1C(=O)NC(=O)[C@H]1C=O, C8H13NO3Si:

Frequencies (harmonic, cm-1): 26, 36, 84, 100, 120, 139, 146, 159, 167, 168, 184, 187, 219, 247, 253, 314, 418, 503, 572, 613, 631, 642, 662, 670, 683, 700, 710, 722, 744, 772, 815, 852, 868, 872, 896, 928, 982, 1030, 1117, 1134, 1192, 1213, 1254, 1293, 1294, 1300, 1323, 1355, 1374, 1406, 1456, 1459, 1461, 1468, 1472, 1478, 1777, 1790, 1830, 2981, 3024, 3027, 3031, 3031, 3062, 3105, 3109, 3111, 3112, 3114, 3128, 3622
Zero-point energy: 531 kJ/mol
Entropy at 298.15 K (vibrations below 60 cm^-1 counted as 60): 519.6 J/(mol K)
Rotational constants (GHz): 0.912, 0.580, 0.481

C[Si](C)(C)[C@@H]1C(=O)NC(=O)[C@@H]1CCO, C9H17NO3Si:

Frequencies (harmonic, cm-1): 39, 49, 78, 109, 119, 135, 142, 154, 158, 166, 181, 196, 212, 219, 235, 249, 298, 337, 419, 501, 512, 561, 594, 634, 646, 651, 685, 698, 702, 710, 720, 759, 774, 793, 808, 865, 871, 875, 896, 916, 961, 1021, 1065, 1102, 1121, 1161, 1198, 1210, 1220, 1276, 1290, 1292, 1298, 1306, 1343, 1358, 1370, 1382, 1418, 1431, 1456, 1460, 1464, 1469, 1472, 1480, 1491, 1516, 1778, 1820, 2999, 3029, 3029, 3030, 3034, 3043, 3091, 3105, 3105, 3106, 3108, 3112, 3124, 3128, 3133, 3621, 3769
Zero-point energy: 673 kJ/mol
Entropy at 298.15 K (vibrations below 60 cm^-1 counted as 60): 543.1 J/(mol K)
Rotational constants (GHz): 0.885, 0.454, 0.350

C[Si](C)(C)[C@@H]1C(=O)NC(=O)[C@@H]1CCl, C8H14ClNO2Si:

Frequencies (harmonic, cm-1): 40, 50, 92, 113, 130, 145, 158, 164, 171, 179, 187, 216, 228, 248, 258, 270, 398, 416, 545, 570, 619, 628, 640, 665, 687, 696, 704, 713, 733, 778, 793, 800, 862, 865, 874, 881, 920, 935, 1040, 1116, 1158, 1177, 1216, 1231, 1278, 1296, 1298, 1306, 1324, 1355, 1369, 1383, 1453, 1455, 1459, 1467, 1469, 1475, 1501, 1788, 1830, 3027, 3029, 3032, 3032, 3086, 3101, 3108, 3109, 3110, 3110, 3137, 3138, 3164, 3624
Zero-point energy: 560 kJ/mol
Entropy at 298.15 K (vibrations below 60 cm^-1 counted as 60): 521.4 J/(mol K)
Rotational constants (GHz): 0.686, 0.588, 0.399

C[Si](C)(C)[C@@H]1C(=O)NC(=O)[C@H]1CCl, C8H14ClNO2Si:

Frequencies (harmonic, cm-1): 21, 40, 80, 93, 107, 141, 150, 153, 164, 167, 175, 187, 214, 239, 262, 284, 384, 474, 548, 587, 616, 632, 651, 670, 683, 697, 704, 711, 725, 768, 775, 808, 858, 868, 872, 896, 940, 960, 1034, 1105, 1114, 1195, 1209, 1226, 1292, 1294, 1300, 1307, 1322, 1344, 1369, 1382, 1456, 1460, 1461, 1468, 1472, 1478, 1481, 1790, 1834, 3026, 3026, 3031, 3032, 3064, 3094, 3107, 3109, 3109, 3112, 3113, 3128, 3160, 3624
Zero-point energy: 559 kJ/mol
Entropy at 298.15 K (vibrations below 60 cm^-1 counted as 60): 529.1 J/(mol K)
Rotational constants (GHz): 0.847, 0.451, 0.410

C[Si](C)(C)[C@@H]1C(=O)NC(=O)[C@@H]1CN, C8H16N2O2Si:

Frequencies (harmonic, cm-1): 38, 77, 125, 135, 138, 142, 157, 170, 175, 179, 195, 216, 230, 251, 259, 314, 329, 393, 498, 548, 582, 619, 636, 647, 662, 688, 701, 703, 727, 760, 777, 793, 845, 868, 872, 876, 891, 924, 965, 1010, 1068, 1131, 1149, 1187, 1202, 1244, 1280, 1283, 1292, 1310, 1336, 1361, 1370, 1382, 1430, 1456, 1462, 1465, 1470, 1475, 1484, 1511, 1662, 1782, 1823, 3018, 3026, 3030, 3030, 3032, 3062, 3098, 3101, 3103, 3106, 3129, 3141, 3146, 3499, 3583, 3624
Zero-point energy: 631 kJ/mol
Entropy at 298.15 K (vibrations below 60 cm^-1 counted as 60): 513.5 J/(mol K)
Rotational constants (GHz): 0.949, 0.657, 0.478